Tautomers (calculated, gas phase, 298.15 K, machine-learned potential, ±1.9 kJ/mol)

tautomer A,tautomer B,ΔH (A to B) (kJ/mol),ΔG (A to B) (kJ/mol)
C=C(O)NC1C=C(O)N(OC(=C)O)C1,CC(=O)NC1CC(=O)N(OC(C)=O)C1,-288,-293
CC(=O)NC1C=C(O)N(OC(C)=O)C1,CC(=O)NC1CC(=O)N(OC(C)=O)C1,-75,-75
CC(=O)ON1CC(N=C(C)O)CC1=O,CC(=O)NC1CC(=O)N(OC(C)=O)C1,-60,-58
C=C(O)ON1CC(NC(C)=O)C=C1O,CC(=O)NC1CC(=O)N(OC(C)=O)C1,-185,-186
N=c1[nH]c2ccc(C(F)(F)F)cc2[nH]1,Nc1nc2ccc(C(F)(F)F)cc2[nH]1,-29,-27
Nc1nc2cc(C(F)(F)F)ccc2[nH]1,Nc1nc2ccc(C(F)(F)F)cc2[nH]1,-1,-1
ONC(F)=C1C=NN=C1,ON=C(F)c1cn[nH]c1,-133,-131
O=NC(F)c1cn[nH]c1,ON=C(F)c1cn[nH]c1,-89,-86
C=C(O)c1cccc(=O)[nH]1,CC(=O)c1cccc(O)n1,-54,-56
CC(=O)c1cccc(=O)[nH]1,CC(=O)c1cccc(O)n1,2,1
C=C(O)c1cccc(O)n1,CC(=O)c1cccc(O)n1,-37,-40
CC(N=O)[Si](C)(C)C,CC(=NO)[Si](C)(C)C,-63,-64
CC(=CO)[Si](C)(C)C,CC(C=O)[Si](C)(C)C,-39,-38